Reaction thermochemistry, computed (isolated molecules, 298.15 K, ±0.02 eV):

| reaction | type | ΔH (eV) | ΔG (eV) | log10 K |
| --- | --- | --- | --- | --- |
| C=CCC=CC[SiH3] + C=CC=C (1,3-butadiene) → [SiH3]CC=CCC1CC=CCC1 | Diels-Alder reaction with 1,3-butadiene | -1.748 | -1.090 | 18.4 |
| C=CCC=CC[SiH3] + Cl (hydrogen chloride) → C=CCC(Cl)CC[SiH3] | addition of hydrogen chloride to the C=C bond | -0.646 | -0.179 | 3.0 |
| C=CCC=CC[SiH3] + O (water) → OCCCC=CC[SiH3] | addition of water to the C=C bond | -0.391 | 0.115 | -1.9 |
| C=CCC=CC[SiH3] + ClCl (chlorine) → C=CCC=CC([SiH3])Cl + Cl (hydrogen chloride) | chlorination of a saturated carbon | -1.178 | -1.154 | 19.5 |
| C=CCC=CC[SiH3] + C=CC=C (1,3-butadiene) → C=CCC1CC=CCC1C[SiH3] | Diels-Alder reaction with 1,3-butadiene | -1.633 | -0.963 | 16.3 |
| C=CCC=CC[SiH3] + Br (hydrogen bromide) → CC(Br)CC=CC[SiH3] | addition of hydrogen bromide to the C=C bond | -0.864 | -0.388 | 6.6 |
| C=CCC=CC[SiH3] + [H][H] (hydrogen) → CCCC=CC[SiH3] | hydrogenation of the C=C bond | -1.318 | -0.940 | 15.9 |
| C=CCC=CC[SiH3] + C (methane) → C=CCC=C + CC[SiH3] | exchange of groups with methane | 0.273 | 0.206 | -3.5 |
| CN(C)C=CC[SiH3] + ClCl (chlorine) → CN(C=CC[SiH3])CCl + Cl (hydrogen chloride) | chlorination of a saturated carbon | -1.461 | -1.441 | 24.4 |
| CN(C)C=CC[SiH3] + C (methane) → C=CN(C)C + CC[SiH3] | exchange of groups with methane | 0.200 | 0.117 | -2.0 |
| CN(C)C=CC[SiH3] + O (water) → CN(C)CC(O)C[SiH3] | addition of water to the C=C bond | -0.373 | 0.130 | -2.2 |
| CN(C)C=CC[SiH3] + Br (hydrogen bromide) → CN(C)C(Br)CC[SiH3] | addition of hydrogen bromide to the C=C bond | -0.834 | -0.371 | 6.3 |
| CN(C)C=CC[SiH3] + Cl (hydrogen chloride) → CN(C)CC(Cl)C[SiH3] | addition of hydrogen chloride to the C=C bond | -0.551 | -0.038 | 0.6 |
| CN(C)C=CC[SiH3] + C (methane) → CC=CN(C)C + C[SiH3] | exchange of groups with methane | 0.033 | -0.017 | 0.3 |
| CN(C)C=CC[SiH3] + C=CC=C (1,3-butadiene) → CN(C)C1CC=CCC1C[SiH3] | Diels-Alder reaction with 1,3-butadiene | -1.451 | -0.788 | 13.3 |
| CN(C)C=CC[SiH3] + [H][H] (hydrogen) → CN(C)CCC[SiH3] | hydrogenation of the C=C bond | -1.075 | -0.646 | 10.9 |
| COCC=CC[SiH3] + C=CC=C (1,3-butadiene) → COCC1CC=CCC1C[SiH3] | Diels-Alder reaction with 1,3-butadiene | -1.684 | -1.018 | 17.2 |
| COCC=CC[SiH3] + Cl (hydrogen chloride) → COCCC(Cl)C[SiH3] | addition of hydrogen chloride to the C=C bond | -0.702 | -0.223 | 3.8 |
| COCC=CC[SiH3] + Br (hydrogen bromide) → COCCC(Br)C[SiH3] | addition of hydrogen bromide to the C=C bond | -0.780 | -0.301 | 5.1 |
| COCC=CC[SiH3] + C (methane) → CC=CCOC + C[SiH3] | exchange of groups with methane | 0.036 | -0.019 | 0.3 |
| COCC=CC[SiH3] + O (water) → COCC(O)CC[SiH3] | addition of water to the C=C bond | -0.482 | 0.019 | -0.3 |
| COCC=CC[SiH3] + BrBr (bromine) → COCC(Br)C(Br)C[SiH3] | addition of bromine to the C=C bond | -1.234 | -0.716 | 12.1 |
| COCC=CC[SiH3] + ClCl (chlorine) → [SiH3]CC=CCOCCl + Cl (hydrogen chloride) | chlorination of a saturated carbon | -1.444 | -1.397 | 23.6 |
| COCC=CC[SiH3] + [H][H] (hydrogen) → COCCCC[SiH3] | hydrogenation of the C=C bond | -1.217 | -0.848 | 14.3 |
| CP(C)C=CC[SiH3] + C=CC=C (1,3-butadiene) → CP(C)C1CC=CCC1C[SiH3] | Diels-Alder reaction with 1,3-butadiene | -1.554 | -0.877 | 14.8 |
| CP(C)C=CC[SiH3] + BrBr (bromine) → CP(C)C(Br)C(Br)C[SiH3] | addition of bromine to the C=C bond | -1.139 | -0.605 | 10.2 |
| CP(C)C=CC[SiH3] + Br (hydrogen bromide) → CP(C)CC(Br)C[SiH3] | addition of hydrogen bromide to the C=C bond | -0.667 | -0.185 | 3.1 |
| CP(C)C=CC[SiH3] + O (water) → CP(C)C(O)CC[SiH3] | addition of water to the C=C bond | -0.239 | 0.254 | -4.3 |
| CP(C)C=CC[SiH3] + O (water) → CP(C)CC(O)C[SiH3] | addition of water to the C=C bond | -0.431 | 0.076 | -1.3 |
| CP(C)C=CC[SiH3] + ClCl (chlorine) → CP(C=CC[SiH3])CCl + Cl (hydrogen chloride) | chlorination of a saturated carbon | -1.183 | -1.152 | 19.5 |
| CP(C)C=CC[SiH3] + Cl (hydrogen chloride) → CP(C)C(Cl)CC[SiH3] | addition of hydrogen chloride to the C=C bond | -0.560 | -0.082 | 1.4 |
| CP(C)C=CC[SiH3] + Cl (hydrogen chloride) → CP(C)CC(Cl)C[SiH3] | addition of hydrogen chloride to the C=C bond | -0.582 | -0.104 | 1.8 |
| CS(=O)C=CC[SiH3] + BrBr (bromine) → CS(=O)C(Br)C(Br)C[SiH3] | addition of bromine to the C=C bond | -1.104 | -0.588 | 9.9 |
| CS(=O)C=CC[SiH3] + C=CC=C (1,3-butadiene) → CS(=O)C1CC=CCC1C[SiH3] | Diels-Alder reaction with 1,3-butadiene | -1.652 | -0.992 | 16.8 |
| CS(=O)C=CC[SiH3] + Cl (hydrogen chloride) → CS(=O)CC(Cl)C[SiH3] | addition of hydrogen chloride to the C=C bond | -0.600 | -0.133 | 2.2 |
| CS(=O)C=CC[SiH3] + ClCl (chlorine) → O=S(C=CC[SiH3])CCl + Cl (hydrogen chloride) | chlorination of a saturated carbon | -1.092 | -1.066 | 18.0 |
| CS(=O)C=CC[SiH3] + O (water) → CS(=O)CC(O)C[SiH3] | addition of water to the C=C bond | -0.541 | -0.017 | 0.3 |
| CS(=O)C=CC[SiH3] + Br (hydrogen bromide) → CS(=O)C(Br)CC[SiH3] | addition of hydrogen bromide to the C=C bond | -0.654 | -0.184 | 3.1 |
| CS(=O)C=CC[SiH3] + Br (hydrogen bromide) → CS(=O)CC(Br)C[SiH3] | addition of hydrogen bromide to the C=C bond | -0.675 | -0.207 | 3.5 |
| CS(=O)C=CC[SiH3] + C (methane) → C=CS(C)=O + CC[SiH3] | exchange of groups with methane | 0.301 | 0.224 | -3.8 |
| FC=CC[SiH3] + Cl (hydrogen chloride) → FCC(Cl)C[SiH3] | addition of hydrogen chloride to the C=C bond | -0.594 | -0.130 | 2.2 |
| FC=CC[SiH3] + C (methane) → C=CF + CC[SiH3] | exchange of groups with methane | 0.251 | 0.176 | -3.0 |
| FC=CC[SiH3] + C (methane) → CC=CF + C[SiH3] | exchange of groups with methane | 0.028 | -0.026 | 0.4 |
| FC=CC[SiH3] + O (water) → OC(CF)C[SiH3] | addition of water to the C=C bond | -0.464 | 0.032 | -0.5 |
| FC=CC[SiH3] + BrBr (bromine) → FC(Br)C(Br)C[SiH3] | addition of bromine to the C=C bond | -1.141 | -0.643 | 10.9 |
| FC=CC[SiH3] + C=CC=C (1,3-butadiene) → FC1CC=CCC1C[SiH3] | Diels-Alder reaction with 1,3-butadiene | -1.795 | -1.152 | 19.5 |
| FC=CC[SiH3] + O (water) → OC(F)CC[SiH3] | addition of water to the C=C bond | -0.784 | -0.299 | 5.1 |
| FC=CC[SiH3] + Br (hydrogen bromide) → FCC(Br)C[SiH3] | addition of hydrogen bromide to the C=C bond | -0.681 | -0.215 | 3.6 |